# Computed proton affinities (isolated molecules, 298.15 K, machine-learned potential, ±0.5 kcal/mol)

## Nc1cc(S)nc(C(F)F)n1

ion formed: atom; proton affinity (kcal/mol)
Nc1cc(S)[nH+]c(C(F)F)n1: N; 220.3
Nc1cc(S)nc(C(F)F)[nH+]1: N; 216.6
[NH3+]c1cc(S)nc(C(F)F)n1: N; 194.5
Nc1cc([SH2+])nc(C(F)F)n1: S; 181.2

## Nc1cc([N+](=O)[O-])c2oc(O)nc2c1

Nc1cc([N+](=O)[O-])c2oc(O)[nH+]c2c1: N; 211.3
[NH3+]c1cc([N+](=O)[O-])c2oc(O)nc2c1: N; 201.8
Nc1cc([N+](=O)[O-])c2oc([OH2+])nc2c1: O; 155.2

## Nc1cc[nH]c1NC(=O)Nc1c(C=NO)cnc2sccc12

Nc1cc[nH]c1NC(=O)Nc1c(C=NO)c[nH+]c2sccc12: N; 229.5
[NH3+]c1cc[nH]c1NC(=O)Nc1c(C=NO)cnc2sccc12: N; 228.3
Nc1cc[nH]c1NC(=O)Nc1c(C=[NH+]O)cnc2sccc12: N; 222.9

## Nc1ccc(CCO)cc1N

Nc1ccc(CCO)cc1[NH3+]: N; 219.5
Nc1cc(CCO)ccc1[NH3+]: N; 218.9
Nc1ccc(CC[OH2+])cc1N: O; 200.5

## Nc1ccc(N)c(C#CC(O)c2ccccn2)c1

Nc1ccc(N)c(C#CC(O)c2cccc[nH+]2)c1: N; 234.7
Nc1ccc([NH3+])c(C#CC(O)c2ccccn2)c1: N; 231.7
Nc1ccc([NH3+])cc1C#CC(O)c1ccccn1: N; 218.7

## Nc1ccc(NO)cn1

Nc1ccc(NO)c[nH+]1: N; 229.8
[NH3+]c1ccc(NO)cn1: N; 213.2
Nc1ccc([NH2+]O)cn1: N; 211.4

## Nc1ccc(NO)nc1

Nc1ccc(NO)[nH+]c1: N; 230.6
Nc1ccc([NH2+]O)nc1: N; 215.1
[NH3+]c1ccc(NO)nc1: N; 209.6

## Nc1ccc(S)c(S)c1

[NH3+]c1ccc(S)c(S)c1: N; 208.0
Nc1ccc([SH2+])c(S)c1: S; 197.0
Nc1ccc(S)c([SH2+])c1: S; 195.3